# Calculated isomers (gas phase, 298.15 K)

## C8H9F3N4O4S (±0.3 kcal/mol)

{"isomer": "CO[C@@]1(OC(F)(F)F)C[C@H]([N+](=O)[O-])Nc2nc(N)sc21", "relative_enthalpy_kcal_per_mol": 1.1}
{"isomer": "CO[C@@]1(OC(F)(F)F)C[C@@H]([N+](=O)[O-])Nc2nc(N)sc21", "relative_enthalpy_kcal_per_mol": 0.0}

## C11H11NO4 (±0.7 kcal/mol)

{"isomer": "Nc1ccc(/C(O)=C/C(=O)CC(=O)O)cc1", "relative_enthalpy_kcal_per_mol": 0.0}
{"isomer": "NC(=O)CC(=O)C(=O)COc1ccccc1", "relative_enthalpy_kcal_per_mol": 25.4}
{"isomer": "COC(=O)CC(=O)C(=O)Cc1ccncc1", "relative_enthalpy_kcal_per_mol": 27.3}
{"isomer": "C=CO[C@@H](O)/C=C/c1ccc([N+](=O)[O-])cc1", "relative_enthalpy_kcal_per_mol": 111.3}
{"isomer": "CC(=O)/C=C/OCc1ccc([N+](=O)[O-])cc1", "relative_enthalpy_kcal_per_mol": 100.3}
{"isomer": "O=C(O)CCC(=O)C(=O)Cc1ccncc1", "relative_enthalpy_kcal_per_mol": 14.3}
{"isomer": "CCC(=O)/C=C(\\O)c1ccc([N+](=O)[O-])cc1", "relative_enthalpy_kcal_per_mol": 77.1}
{"isomer": "CC(=O)OCC(=O)/C=C(\\O)c1ccncc1", "relative_enthalpy_kcal_per_mol": 18.7}
{"isomer": "O=C(/C=C(\\O)Cc1ccccc1)C[N+](=O)[O-]", "relative_enthalpy_kcal_per_mol": 82.1}
{"isomer": "C=CO[C@@H](/C=C/[N+](=O)[O-])Oc1ccccc1", "relative_enthalpy_kcal_per_mol": 124.5}
{"isomer": "CC(=O)OCC(=O)C(=O)Cc1ccncc1", "relative_enthalpy_kcal_per_mol": 25.7}
{"isomer": "Nc1ccc(CC(=O)C(=O)CC(=O)O)cc1", "relative_enthalpy_kcal_per_mol": 10.3}

## C14H17F3N2O2 (±0.3 kcal/mol)

{"isomer": "CO/C(=N\\[C@@H]1CC[C@@H]2C[C@](N)(C(F)(F)F)[C@H]21)c1ccco1", "relative_enthalpy_kcal_per_mol": 24.0}
{"isomer": "CO/C(=N/[C@@H]1CC[C@@H]2C[C@](N)(C(F)(F)F)[C@H]21)c1ccco1", "relative_enthalpy_kcal_per_mol": 20.1}
{"isomer": "CO/C(=N/[C@@H]1CC[C@@H]2C[C@@](N)(C(F)(F)F)[C@@H]21)c1ccco1", "relative_enthalpy_kcal_per_mol": 0.0}
{"isomer": "CO/C(=N\\[C@@H]1CC[C@@H]2C[C@@](N)(C(F)(F)F)[C@H]21)c1ccco1", "relative_enthalpy_kcal_per_mol": 27.1}

## C8H14O (±0.4 kcal/mol)

{"isomer": "OCC[C@@H]1C[C@H]1C1CC1", "relative_enthalpy_kcal_per_mol": 26.6}
{"isomer": "CC(C)[C@@H]1C[C@H]1[C@@H]1CO1", "relative_enthalpy_kcal_per_mol": 27.2}
{"isomer": "CC[C@@H]1C[C@H]1CC(C)=O", "relative_enthalpy_kcal_per_mol": 0.0}

## C9H19N3 (±0.5 kcal/mol)

{"isomer": "C=C[C@@]1(C(C)(C)NN)CCNC1", "relative_enthalpy_kcal_per_mol": 27.3}
{"isomer": "NN[C@@H]1CCCC[C@@H]2NCC[C@H]21", "relative_enthalpy_kcal_per_mol": 9.0}
{"isomer": "C1CC[C@@H]2CNCN[C@H]2CNC1", "relative_enthalpy_kcal_per_mol": 0.0}

## C6H12O (±0.3 kcal/mol)

{"isomer": "C=CCC(C)(C)O", "relative_enthalpy_kcal_per_mol": 0.0}
{"isomer": "CCOC1CCC1", "relative_enthalpy_kcal_per_mol": 16.9}
{"isomer": "COC[C@@H]1C[C@H]1C", "relative_enthalpy_kcal_per_mol": 22.6}
{"isomer": "CC(C)(C)[C@@H]1CO1", "relative_enthalpy_kcal_per_mol": 13.7}

## C9H16 (±0.4 kcal/mol)

{"isomer": "CC/C=C(\\CC)C1CC1", "relative_enthalpy_kcal_per_mol": 17.8}
{"isomer": "CC(C)[C@H]1[C@@H]2CCC[C@@H]21", "relative_enthalpy_kcal_per_mol": 0.0}

## C7H13NO2 (±0.2 kcal/mol)

{"isomer": "COC(=O)[C@@H]1C[C@@]1(C)CN", "relative_enthalpy_kcal_per_mol": 0.1}
{"isomer": "COC(=O)[C@@H]1C[C@]1(C)CN", "relative_enthalpy_kcal_per_mol": 0.0}